**Bonds broken and formed, computed (gas phase, 298.15 K, bond dissociation enthalpies in kcal/mol, ±0.5 kcal/mol)**

NC(=O)NC1CCC1 + OO -> NC(=O)NO + OC1CCC1; broken N-C in NC(=O)NC1CCC1 93.4, O-O in OO 50.1; formed N-O in NC(=O)NO 67.4, C-O in OC1CCC1 97.7; ΔH 143.5 - 165.1 = -21.6 kcal/mol

CS(=O)(=O)c1cccc(NCN)c1 + OO -> NCNO + CS(=O)(=O)c1cccc(O)c1; broken N-C in CS(=O)(=O)c1cccc(NCN)c1 101.8, O-O in OO 50.1; formed N-O in NCNO 63.6, C-O in CS(=O)(=O)c1cccc(O)c1 112.0; ΔH 151.9 - 175.6 = -23.7 kcal/mol

CN=CCCCl + F -> FCCCl + C=NC; broken C-C in CN=CCCCl 88.6, F-H in F 136.3; formed C-F in FCCCl 111.2, C-H in C=NC 96.9; ΔH 224.9 - 208.1 = 16.8 kcal/mol

C=CCc1ccc(C2CC2)[nH]1 + [H][H] -> C1CC1 + C=CCc1ccc[nH]1; broken C-C in C=CCc1ccc(C2CC2)[nH]1 119.9, H-H in [H][H] 104.1; formed C-H in C1CC1 108.7, C-H in C=CCc1ccc[nH]1 119.6; ΔH 224.0 - 228.3 = -4.3 kcal/mol

CS(=O)(=O)CNc1cccc(CN)c1 + C -> CCN + CS(=O)(=O)CNc1ccccc1; broken C-C in CS(=O)(=O)CNc1cccc(CN)c1 95.3, C-H in C 104.7; formed C-C in CCN 82.5, C-H in CS(=O)(=O)CNc1ccccc1 112.6; ΔH 200.0 - 195.1 = 4.9 kcal/mol